**Geometry and vibrations (calculated, gas phase, Å, at the energy minimum)**

N#CNNc1c(N)nsc1C(=O)O, C5H5N5O2S:

18
N#CNNc1c(N)nsc1C(=O)O C5H5N5O2S
C -1.07 1.29 -0.04
N -1.22 -1.69 0.68
H -0.02 -1.72 -0.90
O 3.40 0.37 -0.65
N -0.73 -1.11 -0.54
C 2.22 -0.26 -0.77
S 1.16 2.29 -0.14
O 2.12 -1.42 -1.10
H 4.08 -0.27 -0.85
N -0.46 2.45 0.12
C -0.22 0.19 -0.37
C 1.08 0.61 -0.47
C -0.38 -1.57 1.74
N -2.43 1.14 0.15
H -2.15 -1.36 0.88
H -2.85 0.56 -0.57
N 0.39 -1.52 2.60
H -2.91 2.02 0.24

Harmonic vibrations (cm^-1): 34, 57, 81, 104, 138, 162, 203, 280, 288, 343, 375, 383, 411, 455, 504, 519, 571, 598, 605, 659, 680, 708, 746, 778, 815, 839, 883, 934, 1059, 1097, 1128, 1150, 1202, 1286, 1387, 1439, 1486, 1518, 1540, 1612, 1654, 1779, 2276, 3523, 3530, 3572, 3639, 3771
Zero-point energy: 316 kJ/mol
Entropy at 298.15 K (vibrations below 60 cm^-1 counted as 60): 459.7 J/(mol K)
Rotational constants (GHz): 0.864, 0.742, 0.498

O=C1C=CC[C@H](C(F)(F)F)C1, C7H7F3O:

18
O=C1C=CC[C@H](C(F)(F)F)C1 C7H7F3O
C 0.12 -0.75 -1.02
F 2.71 0.14 0.00
C -1.93 -0.90 0.40
C 1.83 1.00 -0.52
O -2.00 0.40 2.36
H 0.21 -0.62 -2.10
H 0.87 -1.50 -0.74
H -0.22 1.35 -0.75
H -1.68 -1.99 -1.37
C 0.40 0.56 -0.31
F 2.07 2.19 0.05
F 2.12 1.12 -1.82
H 0.71 -0.31 1.63
H -2.92 -1.27 0.60
C -1.36 0.03 1.39
C 0.08 0.45 1.18
C -1.24 -1.27 -0.69
H 0.24 1.39 1.71

Harmonic vibrations (cm^-1): 61, 105, 110, 160, 258, 305, 310, 371, 436, 470, 498, 551, 580, 611, 658, 730, 751, 830, 904, 919, 943, 984, 1010, 1064, 1124, 1158, 1164, 1185, 1224, 1268, 1286, 1307, 1310, 1356, 1378, 1416, 1437, 1472, 1492, 1671, 1750, 3032, 3040, 3063, 3098, 3134, 3172, 3205
Zero-point energy: 349 kJ/mol
Entropy at 298.15 K (vibrations below 60 cm^-1 counted as 60): 403.4 J/(mol K)
Rotational constants (GHz): 2.064, 0.744, 0.615

CCC[C@H](N=O)C(=O)OC, C6H11NO3:

21
CCC[C@H](N=O)C(=O)OC C6H11NO3
C -1.38 0.40 -0.64
O -2.42 -0.41 -0.46
C -0.13 -0.21 -0.03
H 2.58 -1.00 -0.15
H 2.16 1.01 2.13
C 2.39 0.02 1.74
O 0.09 -2.44 0.26
H -0.27 -0.29 1.05
H 1.66 -0.68 2.14
C -3.66 0.07 -1.02
N 0.00 -1.59 -0.59
H 3.23 0.62 -0.14
H 1.20 0.59 -1.49
H 0.96 1.60 -0.09
H -4.38 -0.71 -0.82
H 3.37 -0.28 2.13
C 1.12 0.57 -0.40
C 2.40 0.02 0.21
O -1.43 1.47 -1.20
H -3.95 1.00 -0.53
H -3.55 0.24 -2.08

Harmonic vibrations (cm^-1): 27, 42, 70, 101, 136, 144, 157, 232, 270, 296, 320, 365, 428, 443, 519, 678, 758, 765, 838, 888, 931, 967, 994, 1058, 1097, 1136, 1155, 1186, 1216, 1239, 1255, 1297, 1318, 1348, 1386, 1398, 1423, 1478, 1481, 1497, 1502, 1508, 1511, 1520, 1592, 1804, 3037, 3045, 3057, 3070, 3074, 3082, 3107, 3113, 3121, 3154, 3187
Zero-point energy: 454 kJ/mol
Entropy at 298.15 K (vibrations below 60 cm^-1 counted as 60): 448.5 J/(mol K)
Rotational constants (GHz): 2.320, 0.793, 0.656

C(#C[C@H]1CCNC1)c1ccccn1, C11H12N2:

25
C(#C[C@H]1CCNC1)c1ccccn1 C11H12N2
H 3.14 2.42 -0.80
H 2.64 0.19 -1.65
C -2.73 -2.87 2.31
C 0.89 -0.09 -0.52
H -3.49 -3.37 2.89
H 0.47 2.48 0.35
H 0.92 3.73 -2.19
C -2.85 -1.52 2.02
N -1.96 -0.82 1.32
C -1.61 -3.54 1.84
C 2.28 1.93 -0.34
C 0.59 2.85 -1.65
H 0.22 -3.32 0.71
C -0.67 -2.84 1.10
H -0.50 2.90 -1.59
N 1.16 2.86 -0.29
H 0.27 0.99 -2.80
H -1.47 -4.60 2.04
C -0.88 -1.48 0.86
H 2.56 1.60 0.66
C 0.07 -0.72 0.11
C 1.08 1.57 -2.36
H 1.79 1.81 -3.14
C 1.81 0.78 -1.25
H -3.71 -0.96 2.37

Harmonic vibrations (cm^-1): 8, 35, 54, 68, 131, 158, 266, 317, 356, 408, 460, 506, 532, 554, 635, 688, 717, 751, 786, 792, 801, 854, 882, 905, 907, 951, 976, 984, 1002, 1007, 1012, 1063, 1075, 1099, 1114, 1128, 1165, 1191, 1205, 1253, 1263, 1291, 1307, 1314, 1319, 1322, 1373, 1379, 1462, 1485, 1495, 1501, 1504, 1523, 1610, 1633, 2293, 3039, 3056, 3068, 3082, 3110, 3126, 3132, 3175, 3194, 3211, 3217, 3521
Zero-point energy: 549 kJ/mol
Entropy at 298.15 K (vibrations below 60 cm^-1 counted as 60): 449.2 J/(mol K)
Rotational constants (GHz): 2.294, 0.341, 0.321

O=C(Oc1ccccn1)[C@H]1NCC[C@@H]2c3scnc3[C@@H]12, C14H13N3O2S:

33
O=C(Oc1ccccn1)[C@H]1NCC[C@@H]2c3scnc3[C@@H]12 C14H13N3O2S
H 1.68 1.02 -3.90
H -4.92 -1.10 3.34
C 1.75 0.26 -0.53
H 3.31 -1.04 -2.46
S 0.72 3.83 -0.36
C -3.14 0.04 2.90
H 0.60 3.99 2.10
C -3.46 -2.24 2.27
H 0.24 0.74 -2.00
O -1.16 -1.12 -0.93
C 1.31 1.48 0.28
C -0.20 -1.22 -0.21
H 1.81 -1.85 -0.01
N 1.12 2.03 1.51
C 1.26 1.06 -1.78
H 0.42 -1.50 -2.47
C 1.24 -1.17 -0.65
H 2.30 -1.27 -3.86
H -4.05 -3.14 2.24
N -2.26 -2.31 1.68
C -3.94 -1.09 2.88
H 3.11 1.22 -2.89
C 0.80 3.29 1.30
H -1.21 0.83 2.28
C 2.33 -0.83 -2.87
O -0.26 -1.29 1.14
C -1.53 -1.21 1.71
H -3.48 0.95 3.38
C 1.16 2.25 -0.83
H 2.84 0.22 -0.53
C -1.89 -0.01 2.30
C 2.14 0.73 -2.96
N 1.34 -1.57 -2.06

Harmonic vibrations (cm^-1): 28, 32, 52, 61, 71, 101, 148, 154, 203, 216, 241, 265, 312, 364, 375, 421, 453, 486, 502, 516, 547, 559, 614, 617, 630, 647, 686, 724, 743, 754, 767, 786, 790, 819, 846, 863, 874, 902, 904, 911, 946, 981, 987, 1011, 1013, 1020, 1067, 1074, 1111, 1116, 1137, 1150, 1161, 1187, 1203, 1223, 1237, 1256, 1260, 1279, 1284, 1288, 1297, 1319, 1325, 1340, 1368, 1377, 1392, 1408, 1423, 1469, 1494, 1506, 1509, 1517, 1522, 1624, 1642, 1809, 3045, 3051, 3058, 3063, 3074, 3097, 3118, 3185, 3196, 3209, 3218, 3227, 3522
Zero-point energy: 672 kJ/mol
Entropy at 298.15 K (vibrations below 60 cm^-1 counted as 60): 541.4 J/(mol K)
Rotational constants (GHz): 0.481, 0.246, 0.178

COC(=O)C(=O)/C=C/[C@H](O)C=O, C7H8O5:

20
COC(=O)C(=O)/C=C/[C@H](O)C=O C7H8O5
C -1.82 0.39 -1.07
C 0.44 0.09 0.05
H -4.07 -0.26 -2.23
C 1.28 0.24 1.08
H 0.93 0.74 1.98
H 3.34 0.61 1.32
H -3.41 1.20 -2.98
O -1.45 -0.25 -2.03
O -1.38 1.18 1.14
H -4.78 1.33 -1.84
H 0.74 -0.39 -0.86
C -0.94 0.61 0.17
C 2.89 -1.25 2.18
O 3.07 -0.79 -0.16
C -3.87 0.79 -2.08
C 2.69 -0.24 1.07
H 2.60 -0.94 3.20
O -3.00 0.98 -0.95
H 3.41 -1.68 0.04
O 3.35 -2.35 1.96

Harmonic vibrations (cm^-1): 20, 29, 72, 85, 123, 154, 172, 188, 206, 254, 291, 328, 356, 418, 440, 503, 527, 619, 715, 786, 792, 847, 885, 902, 965, 1011, 1016, 1033, 1114, 1186, 1198, 1221, 1250, 1274, 1311, 1350, 1368, 1394, 1429, 1481, 1498, 1505, 1685, 1754, 1778, 1784, 2956, 2989, 3068, 3152, 3156, 3189, 3236, 3720
Zero-point energy: 387 kJ/mol
Entropy at 298.15 K (vibrations below 60 cm^-1 counted as 60): 472.1 J/(mol K)
Rotational constants (GHz): 2.563, 0.352, 0.329